Computed bond lengths and angles (gas phase, atoms numbered as in the SMILES, hydrogens last)

N[C@@]1(Sc2ccc3cccnc3n2)NCCC[C@@H]2CCCCC[C@H]21

bond	length (Å)
N1-C2	1.423
C2-S3	2.018
S3-C4	1.744
C4:C5	1.432
C5:C6	1.359
C6:C7	1.420
C7:C8	1.406
C8:C9	1.372
C9:C10	1.408
C10:N11	1.318
N11:C12	1.355
C12:N13	1.362
C2-N14	1.404
N14-C15	1.453
C15-C16	1.517
C16-C17	1.522
C17-C18	1.541
C18-C19	1.540
C19-C20	1.526
C20-C21	1.527
C21-C22	1.527
C22-C23	1.528
C23-C24	1.537
C24-C2	1.548
N13:C4	1.316
C24-C18	1.556
C12:C7	1.414
N1-H25	1.009
N1-H26	1.013
C5-H27	1.080
C6-H28	1.082
C8-H29	1.082
C9-H30	1.080
C10-H31	1.083
N14-H32	1.012
C15-H33	1.090
C15-H34	1.097
C16-H35	1.092
C16-H36	1.093
C17-H37	1.096
C17-H38	1.093
C18-H39	1.093
C19-H40	1.095
C19-H41	1.092
C20-H42	1.091
C20-H43	1.092
C21-H44	1.092
C21-H45	1.092
C22-H46	1.091
C22-H47	1.092
C23-H48	1.091
C23-H49	1.091
C24-H50	1.096

angle	value (degrees)
N1-C2-S3	110.2
N1-C2-N14	108.4
N1-C2-C24	112.4
S3-C2-N14	109.5
S3-C2-C24	101.2
N14-C2-C24	115.0
C2-S3-C4	102.3
S3-C4-C5	116.1
S3-C4-N13	121.0
C5-C4-N13	122.8
C4-C5-C6	118.9
C5-C6-C7	119.4
C6-C7-C8	123.9
C6-C7-C12	117.8

N[C@@]1(Sc2ccc3cccnc3n2)NCCC[C@H]2CCCCC[C@@H]21

bond	length (Å)
N1-C2	1.452
C2-S3	1.899
S3-C4	1.746
C4:C5	1.430
C5:C6	1.359
C6:C7	1.420
C7:C8	1.407
C8:C9	1.372
C9:C10	1.409
C10:N11	1.318
N11:C12	1.354
C12:N13	1.363
C2-N14	1.432
N14-C15	1.457
C15-C16	1.520
C16-C17	1.532
C17-C18	1.534
C18-C19	1.538
C19-C20	1.532
C20-C21	1.523
C21-C22	1.522
C22-C23	1.530
C23-C24	1.541
C24-C2	1.556
N13:C4	1.313
C24-C18	1.552
C12:C7	1.414
N1-H25	1.016
N1-H26	1.015
C5-H27	1.080
C6-H28	1.082
C8-H29	1.082
C9-H30	1.080
C10-H31	1.083
N14-H32	1.012
C15-H33	1.098
C15-H34	1.090
C16-H35	1.092
C16-H36	1.090
C17-H37	1.092
C17-H38	1.093
C18-H39	1.093
C19-H40	1.092
C19-H41	1.092
C20-H42	1.094
C20-H43	1.091
C21-H44	1.094
C21-H45	1.092
C22-H46	1.095
C22-H47	1.092
C23-H48	1.087
C23-H49	1.092
C24-H50	1.098

angle	value (degrees)
N1-C2-S3	106.4
N1-C2-N14	108.9
N1-C2-C24	109.7
S3-C2-N14	113.4
S3-C2-C24	104.3
N14-C2-C24	113.8
C2-S3-C4	103.9
S3-C4-C5	115.1
S3-C4-N13	121.6
C5-C4-N13	123.3
C4-C5-C6	118.7
C5-C6-C7	119.4
C6-C7-C8	123.7
C6-C7-C12	117.9

N[C@@]1(Sc2ccc3cccnc3n2)NCCC[C@H]2CCCCC[C@H]21

bond	length (Å)
N1-C2	1.433
C2-S3	1.966
S3-C4	1.747
C4:C5	1.431
C5:C6	1.360
C6:C7	1.420
C7:C8	1.407
C8:C9	1.372
C9:C10	1.409
C10:N11	1.318
N11:C12	1.355
C12:N13	1.363
C2-N14	1.418
N14-C15	1.453
C15-C16	1.520
C16-C17	1.526
C17-C18	1.542
C18-C19	1.535
C19-C20	1.531
C20-C21	1.527
C21-C22	1.524
C22-C23	1.527
C23-C24	1.542
C24-C2	1.543
N13:C4	1.315
C24-C18	1.547
C12:C7	1.414
N1-H25	1.014
N1-H26	1.011
C5-H27	1.080
C6-H28	1.082
C8-H29	1.082
C9-H30	1.080
C10-H31	1.083
N14-H32	1.012
C15-H33	1.100
C15-H34	1.090
C16-H35	1.091
C16-H36	1.092
C17-H37	1.092
C17-H38	1.093
C18-H39	1.095
C19-H40	1.095
C19-H41	1.092
C20-H42	1.091
C20-H43	1.095
C21-H44	1.092
C21-H45	1.095
C22-H46	1.095
C22-H47	1.092
C23-H48	1.087
C23-H49	1.091
C24-H50	1.096

angle	value (degrees)
N1-C2-S3	109.3
N1-C2-N14	107.5
N1-C2-C24	108.4
S3-C2-N14	113.0
S3-C2-C24	104.0
N14-C2-C24	114.5
C2-S3-C4	102.4
S3-C4-C5	115.8
S3-C4-N13	121.2
C5-C4-N13	123.1
C4-C5-C6	118.8
C5-C6-C7	119.4
C6-C7-C8	123.8
C6-C7-C12	117.8

CSC=C=CCC1CC1

bond	length (Å)
C1-S2	1.794
S2-C3	1.757
C3=C4	1.309
C4=C5	1.310
C5-C6	1.509
C6-C7	1.502
C7-C8	1.500
C8-C9	1.506
C9-C7	1.501
C1-H10	1.088
C1-H11	1.088
C1-H12	1.087
C3-H13	1.083
C5-H14	1.086
C6-H15	1.094
C6-H16	1.094
C7-H17	1.082
C8-H18	1.080
C8-H19	1.079
C9-H20	1.081
C9-H21	1.079

angle	value (degrees)
C1-S2-C3	100.2
S2-C3-C4	126.1
C3-C4-C5	178.9
C4-C5-C6	124.5
C5-C6-C7	114.0
C6-C7-C8	119.2
C6-C7-C9	119.1
C8-C7-C9	60.3
C7-C8-C9	59.9
C8-C9-C7	59.9

Cc1ccc([C@@H](C=O)C[N+](=O)[O-])cc1

bond	length (Å)
C1-C2	1.502
C2:C3	1.395
C3:C4	1.388
C4:C5	1.395
C5-C6	1.511
C6-C7	1.511
C7=O8	1.207
C6-C9	1.520
C9-N10	1.493
N10=O11	1.219
N10-O12	1.223
C5:C13	1.392
C13:C14	1.390
C14:C2	1.394
C1-H15	1.091
C1-H16	1.088
C1-H17	1.088
C3-H18	1.082
C4-H19	1.084
C6-H20	1.093
C7-H21	1.103
C9-H22	1.087
C9-H23	1.084
C13-H24	1.082
C14-H25	1.082

angle	value (degrees)
C1-C2-C3	120.8
C1-C2-C14	120.9
C3-C2-C14	118.3
C2-C3-C4	120.9
C3-C4-C5	120.5
C4-C5-C6	120.3
C4-C5-C13	118.9
C6-C5-C13	120.8
C5-C6-C7	110.0
C5-C6-C9	112.6
C7-C6-C9	109.7
C6-C7-O8	124.0
C6-C9-N10	109.4
C9-N10-O11	117.8

O=C1N[C@@H](B(O)O)[C@@H]1O

bond	length (Å)
O1=C2	1.200
C2-N3	1.377
N3-C4	1.490
C4-B5	1.579
B5-O6	1.355
B5-O7	1.361
C4-C8	1.557
C8-O9	1.399
C8-C2	1.542
N3-H10	1.008
C4-H11	1.089
O6-H12	0.960
O7-H13	0.961
C8-H14	1.093
O9-H15	0.961

angle	value (degrees)
O1-C2-N3	133.5
O1-C2-C8	134.9
N3-C2-C8	91.6
C2-N3-C4	94.6
N3-C4-B5	114.4
N3-C4-C8	86.9
B5-C4-C8	116.4
C4-B5-O6	119.0
C4-B5-O7	120.8
O6-B5-O7	120.2
C4-C8-O9	113.1
C4-C8-C2	85.8
O9-C8-C2	115.0